Computed heats of reaction (isolated molecules, 298.15 K, ±0.03 eV)

reaction	type	reaction enthalpy (eV)	ΔG (eV)	log10 K
CC1CCC2CCOC12 + ClCl (chlorine) → CC1CCC2C(Cl)COC12 + Cl (hydrogen chloride)	chlorination of a saturated carbon	-1.299	-1.277	21.6
CC1CCC2CCOC12 + ClCl (chlorine) → CC1CCC2CC(Cl)OC12 + Cl (hydrogen chloride)	chlorination of a saturated carbon	-1.547	-1.523	25.7
CC1(CN)OCCO1 + C (methane) → CC1(C)OCCO1 + CN (methylamine)	exchange of groups with methane	0.248	0.165	-2.8
CC1(CN)OCCO1 + ClCl (chlorine) → NCC1(CCl)OCCO1 + Cl (hydrogen chloride)	chlorination of a saturated carbon	-1.139	-1.118	18.9
CC1(CN)OCCO1 + ClCl (chlorine) → CC1(CN)OCC(Cl)O1 + Cl (hydrogen chloride)	chlorination of a saturated carbon	-1.460	-1.424	24.1
COc1c(F)coc1F + ClCl (chlorine) → Fc1coc(F)c1OCCl + Cl (hydrogen chloride)	chlorination of a saturated carbon	-1.317	-1.282	21.7
COc1c(F)coc1F + ClCl (chlorine) → COc1c(F)oc(Cl)c1F + Cl (hydrogen chloride)	chlorination of the aromatic ring	-1.053	-1.037	17.5
COc1c(F)coc1F + O[N+](=O)[O-] (nitric acid) → COc1c(F)oc([N+](=O)[O-])c1F + O (water)	nitration of the aromatic ring with nitric acid	-0.953	-0.896	15.1